# Calculated bond dissociation enthalpies (gas phase, 298.15 K, machine-learned potential, ±0.5 kcal/mol)

## CSCC#CCS

| bond | radicals formed | bond dissociation enthalpy (kcal/mol) |
| --- | --- | --- |
| C-S | C[S] + [CH2]C#CCS | 61.0 |
| C-S | [CH2]C#CCSC + [SH] | 61.7 |
| C-S | [CH3] + [S]CC#CCS | 75.6 |
| C-H | CS[CH]C#CCS + [H] | 82.1 |
| C-H | CSCC#C[CH]S + [H] | 84.0 |
| S-H | CSCC#CC[S] + [H] | 87.7 |
| C-H | [CH2]SCC#CCS + [H] | 94.6 |
| C-C | [CH2]SC + [C]#CCS | 116.8 |
| C-C | [C]#CCSC + [CH2]S | 117.0 |

## N#CC1C=CC=CC=C1

| bond | radicals formed | bond dissociation enthalpy (kcal/mol) |
| --- | --- | --- |
| C-H | N#C[C]1C=CC=CC=C1 + [H] | 70.2 |
| C-C | [C]#N + [CH]1C=CC=CC=C1 | 93.2 |
| C-H | N#CC1C=[C]C=CC=C1 + [H] | 108.0 |
| C-H | N#CC1C=C[C]=CC=C1 + [H] | 108.5 |
| C-H | N#CC1[C]=CC=CC=C1 + [H] | 111.9 |